**Computed heats of reaction (isolated molecules, 298.15 K, machine-learned potential, ±3 kJ/mol)**

reaction: type; reaction enthalpy (kJ/mol); Gibbs energy of reaction (kJ/mol)
- CCC1CC(O)CCS1 + chlorine, ClCl ⇌ CCC1SCCC(O)C1Cl + hydrogen chloride, Cl: chlorination of a saturated carbon; -136.4; -132.4
- CCC1CC(O)CCS1 + methane, C ⇌ ethane, CC + CC1CC(O)CCS1: exchange of groups with methane; 10.8; 8.0
- CCC1CC(O)CCS1 + hydrogen peroxide, OO ⇌ CCC1CC(O)CCS1=O + water, O: oxidation of the sulfur atom with hydrogen peroxide; -224.8; -218.4
- CCC1CC(O)CCS1 ⇌ CCC1CC=CCS1 + water, O: loss of water; 47.4; -1.0
- CCC1CC(O)CCS1 ⇌ CCC1C=CCCS1 + water, O: loss of water; 48.5; 0.8
- CCC1CC(O)CCS1 + chlorine, ClCl ⇌ CCC1CC(O)(Cl)CCS1 + hydrogen chloride, Cl: chlorination of a saturated carbon; -151.6; -147.3
- CCC1CC(O)CCS1 ⇌ CCC1CC(=O)CCS1 + hydrogen, [H][H]: loss of hydrogen from the alcohol; 63.3; 25.5
- CCC1CC1C=NO + hydrogen, [H][H] ⇌ CCC(C)CC=NO: opening of the three-membered ring with hydrogen; -141.4; -108.1
- CCC1CC1C=NO + methane, C ⇌ C=NO + CCC1CC1C: exchange of groups with methane; 34.3; 26.5
- CCC1CC1C=NO + chlorine, ClCl ⇌ CCC1C(Cl)C1C=NO + hydrogen chloride, Cl: chlorination of a saturated carbon; -114.0; -112.9
- CCC1CC1C=NO + chlorine, ClCl ⇌ CCC1CC1(Cl)C=NO + hydrogen chloride, Cl: chlorination of a saturated carbon; -114.5; -111.9
- CCC1CC1C=NO + hydrogen, [H][H] ⇌ CCC1CC1CNO: hydrogenation of the C=N bond; -55.1; -19.1
- CCC1CC1C=NO + hydrogen, [H][H] ⇌ CCCC(C)C=NO: opening of the three-membered ring with hydrogen; -143.3; -110.4
- CCC1CCC(C)N1 + chlorine, ClCl ⇌ CCC1CCC(C)(Cl)N1 + hydrogen chloride, Cl: chlorination of a saturated carbon; -161.8; -157.8
- CCC1CCC(C)N1 + chlorine, ClCl ⇌ CC1CCC(CCCl)N1 + hydrogen chloride, Cl: chlorination of a saturated carbon; -122.8; -119.7
- CCC1CCC(C)N1 + methane, C ⇌ ethane, CC + CC1CCC(C)N1: exchange of groups with methane; 11.5; 8.0
- CCC1CCC(N)CS1 + methane, C ⇌ ethane, CC + CC1CCC(N)CS1: exchange of groups with methane; 10.3; 7.0
- CCC1CCC(N)CS1 + chlorine, ClCl ⇌ CC(Cl)C1CCC(N)CS1 + hydrogen chloride, Cl: chlorination of a saturated carbon; -127.5; -124.1
- CCC1CCC(N)CS1 + hydrogen peroxide, OO ⇌ CCC1CCC(N)CS1=O + water, O: oxidation of the sulfur atom with hydrogen peroxide; -218.7; -213.1
- CCC1CCC(N)CS1 + chlorine, ClCl ⇌ CCC1(Cl)CCC(N)CS1 + hydrogen chloride, Cl: chlorination of a saturated carbon; -132.5; -127.0
- CCC1CCCCCC1 + chlorine, ClCl ⇌ CCC1CCCCC(Cl)C1 + hydrogen chloride, Cl: chlorination of a saturated carbon; -136.0; -134.0
- CCC1CCCCCC1 + methane, C ⇌ ethane, CC + CC1CCCCCC1: exchange of groups with methane; 8.8; 5.3
- CCC1CCCCCC1 + chlorine, ClCl ⇌ CCC1(Cl)CCCCCC1 + hydrogen chloride, Cl: chlorination of a saturated carbon; -145.5; -140.7
- CCC1CCCCS1 + chlorine, ClCl ⇌ CCC1CCCC(Cl)S1 + hydrogen chloride, Cl: chlorination of a saturated carbon; -125.8; -123.2
- CCC1CCCCS1 + chlorine, ClCl ⇌ CC(Cl)C1CCCCS1 + hydrogen chloride, Cl: chlorination of a saturated carbon; -128.6; -125.5
- CCC1CCCCS1 + hydrogen peroxide, OO ⇌ CCC1CCCCS1=O + water, O: oxidation of the sulfur atom with hydrogen peroxide; -221.9; -216.2
- CCC1CCCCS1 + methane, C ⇌ ethane, CC + CC1CCCCS1: exchange of groups with methane; 10.1; 6.9
- CCC1CCCNC1 + chlorine, ClCl ⇌ CCC1CCCNC1Cl + hydrogen chloride, Cl: chlorination of a saturated carbon; -153.6; -151.0
- CCC1CCCNC1 + chlorine, ClCl ⇌ CCC1CCC(Cl)NC1 + hydrogen chloride, Cl: chlorination of a saturated carbon; -155.5; -153.5
- CCC1CCCNC1 + methane, C ⇌ ethane, CC + CC1CCCNC1: exchange of groups with methane; 10.9; 7.5
- CCC1CCCOC1 + chlorine, ClCl ⇌ CC(Cl)C1CCCOC1 + hydrogen chloride, Cl: chlorination of a saturated carbon; -130.3; -126.7
- CCC1CCCOC1 + methane, C ⇌ ethane, CC + CC1CCCOC1: exchange of groups with methane; 8.5; 5.4
- CCC1CCCOC1 + chlorine, ClCl ⇌ CCC1CCCOC1Cl + hydrogen chloride, Cl: chlorination of a saturated carbon; -138.7; -136.1
- CCC1CCCS1 + hydrogen peroxide, OO ⇌ CCC1CCCS1=O + water, O: oxidation of the sulfur atom with hydrogen peroxide; -216.1; -211.4
- CCC1CCCS1 + methane, C ⇌ ethane, CC + CC1CCCS1: exchange of groups with methane; 12.8; 9.1
- CCC1CCCS1 + chlorine, ClCl ⇌ CCC1CCC(Cl)S1 + hydrogen chloride, Cl: chlorination of a saturated carbon; -127.3; -124.1
- CCC1CCCS1 + chlorine, ClCl ⇌ CCC1SCCC1Cl + hydrogen chloride, Cl: chlorination of a saturated carbon; -129.2; -127.2
- CCC1CCCSC1 + hydrogen peroxide, OO ⇌ CCC1CCCS(=O)C1 + water, O: oxidation of the sulfur atom with hydrogen peroxide; -220.9; -214.8
- CCC1CCCSC1 + chlorine, ClCl ⇌ CCC1(Cl)CCCSC1 + hydrogen chloride, Cl: chlorination of a saturated carbon; -138.7; -133.3
- CCC1CCCSC1 + chlorine, ClCl ⇌ CCC1CCCSC1Cl + hydrogen chloride, Cl: chlorination of a saturated carbon; -127.2; -123.1
- CCC1CCCSC1 + methane, C ⇌ ethane, CC + CC1CCCSC1: exchange of groups with methane; 8.6; 5.6
- CCC1CCOCN1 + chlorine, ClCl ⇌ CC(Cl)C1CCOCN1 + hydrogen chloride, Cl: chlorination of a saturated carbon; -132.7; -128.9
- CCC1CCOCN1 + chlorine, ClCl ⇌ ClCCC1CCOCN1 + hydrogen chloride, Cl: chlorination of a saturated carbon; -122.6; -119.9
- CCC1CCOCN1 + methane, C ⇌ ethane, CC + CC1CCOCN1: exchange of groups with methane; 10.2; 7.1
- CCC1CNCN(C)C1 + chlorine, ClCl ⇌ CC(Cl)C1CNCN(C)C1 + hydrogen chloride, Cl: chlorination of a saturated carbon; -130.9; -127.6
- CCC1CNCN(C)C1 + chlorine, ClCl ⇌ CCC1CNC(Cl)N(C)C1 + hydrogen chloride, Cl: chlorination of a saturated carbon; -147.7; -145.7
- CCC1CNCN(C)C1 + methane, C ⇌ ethane, CC + CC1CNCN(C)C1: exchange of groups with methane; 8.6; 5.5